## Computed torsional energies (gas phase, the rest relaxed at each angle, atoms numbered as in the SMILES, hydrogens last, from a machine-learned potential, ±0.1 kcal/mol)

### C=CC1=C[C@@H]1[SiH3]

C1-C2-C3-C4 angle (degrees): relative energy (kcal/mol)
0: 2.8
30: 3.0
60: 3.9
90: 5.3
120: 3.3
150: 0.7
180: 0.0
210: 0.8
240: 3.2
270: 5.5
300: 4.0
330: 3.1

### C1=C(c2ccccc2)C1

0: 0.0
30: 0.7
60: 2.7
90: 4.6
120: 2.7
150: 0.7
180: 0.0
210: 0.7
240: 2.7
270: 4.6
300: 2.7
330: 0.7

### N#Cc1ccc(-c2ccco2)cc1

C5-C6-C7-C8 angle (degrees): relative energy (kcal/mol)
0: 0.0
30: 0.6
60: 3.0
90: 5.0
120: 2.9
150: 0.6
180: 0.0
210: 0.6
240: 2.9
270: 5.0
300: 3.0
330: 0.6

### O=C(O)c1ccno1

O1-C2-C4-C5 angle (degrees): relative energy (kcal/mol)
0: 0.0
30: 1.2
60: 4.0
90: 5.9
120: 3.9
150: 1.3
180: 0.4
210: 1.3
240: 3.9
270: 5.9
300: 4.0
330: 1.2

### CC(C)C=O

C1-C2-C4-O5 angle (degrees): relative energy (kcal/mol)
0: 0.0
30: 0.8
60: 1.4
90: 0.9
120: 0.0
150: 0.5
180: 1.4
210: 0.5
240: 0.0
270: 0.9
300: 1.4
330: 0.8

### CC(=O)/C=C/[C@@H]1C[C@@H]1C#N

C4-C5-C6-C7 angle (degrees): relative energy (kcal/mol)
0: 0.8
30: 0.8
60: 1.8
90: 1.7
120: 1.7
150: 2.7
180: 1.3
210: 0.0
240: 0.8
270: 2.9
300: 2.8
330: 1.4